Bond lengths and angles, computed (gas phase, atoms numbered as in the SMILES, hydrogens last):

**CC(C)CCCCCC#N**

{"bond": "C1-C2", "length_angstrom": 1.524}
{"bond": "C2-C3", "length_angstrom": 1.524}
{"bond": "C2-C4", "length_angstrom": 1.527}
{"bond": "C4-C5", "length_angstrom": 1.523}
{"bond": "C5-C6", "length_angstrom": 1.522}
{"bond": "C6-C7", "length_angstrom": 1.521}
{"bond": "C7-C8", "length_angstrom": 1.530}
{"bond": "C8-C9", "length_angstrom": 1.464}
{"bond": "C9#N10", "length_angstrom": 1.156}
{"bond": "C1-H11", "length_angstrom": 1.090}
{"bond": "C1-H12", "length_angstrom": 1.092}
{"bond": "C1-H13", "length_angstrom": 1.090}
{"bond": "C2-H14", "length_angstrom": 1.095}
{"bond": "C3-H15", "length_angstrom": 1.092}
{"bond": "C3-H16", "length_angstrom": 1.089}
{"bond": "C3-H17", "length_angstrom": 1.090}
{"bond": "C4-H18", "length_angstrom": 1.095}
{"bond": "C4-H19", "length_angstrom": 1.094}
{"bond": "C5-H20", "length_angstrom": 1.092}
{"bond": "C5-H21", "length_angstrom": 1.095}
{"bond": "C6-H22", "length_angstrom": 1.094}
{"bond": "C6-H23", "length_angstrom": 1.093}
{"bond": "C7-H24", "length_angstrom": 1.091}
{"bond": "C7-H25", "length_angstrom": 1.091}
{"bond": "C8-H26", "length_angstrom": 1.089}
{"bond": "C8-H27", "length_angstrom": 1.090}

{"angle": "C1-C2-C3", "value_degrees": 110.2}
{"angle": "C1-C2-C4", "value_degrees": 110.2}
{"angle": "C3-C2-C4", "value_degrees": 112.1}
{"angle": "C2-C4-C5", "value_degrees": 114.7}
{"angle": "C4-C5-C6", "value_degrees": 112.5}
{"angle": "C5-C6-C7", "value_degrees": 112.5}
{"angle": "C6-C7-C8", "value_degrees": 113.0}
{"angle": "C7-C8-C9", "value_degrees": 111.9}
{"angle": "C8-C9-N10", "value_degrees": 178.6}

**CC(C)CCCCCC1CC1**

{"bond": "C1-C2", "length_angstrom": 1.524}
{"bond": "C2-C3", "length_angstrom": 1.524}
{"bond": "C2-C4", "length_angstrom": 1.527}
{"bond": "C4-C5", "length_angstrom": 1.522}
{"bond": "C5-C6", "length_angstrom": 1.522}
{"bond": "C6-C7", "length_angstrom": 1.521}
{"bond": "C7-C8", "length_angstrom": 1.523}
{"bond": "C8-C9", "length_angstrom": 1.505}
{"bond": "C9-C10", "length_angstrom": 1.502}
{"bond": "C10-C11", "length_angstrom": 1.506}
{"bond": "C11-C9", "length_angstrom": 1.500}
{"bond": "C1-H12", "length_angstrom": 1.089}
{"bond": "C1-H13", "length_angstrom": 1.090}
{"bond": "C1-H14", "length_angstrom": 1.092}
{"bond": "C2-H15", "length_angstrom": 1.095}
{"bond": "C3-H16", "length_angstrom": 1.092}
{"bond": "C3-H17", "length_angstrom": 1.090}
{"bond": "C3-H18", "length_angstrom": 1.090}
{"bond": "C4-H19", "length_angstrom": 1.096}
{"bond": "C4-H20", "length_angstrom": 1.094}
{"bond": "C5-H21", "length_angstrom": 1.093}
{"bond": "C5-H22", "length_angstrom": 1.095}
{"bond": "C6-H23", "length_angstrom": 1.094}
{"bond": "C6-H24", "length_angstrom": 1.094}
{"bond": "C7-H25", "length_angstrom": 1.094}
{"bond": "C7-H26", "length_angstrom": 1.094}
{"bond": "C8-H27", "length_angstrom": 1.094}
{"bond": "C8-H28", "length_angstrom": 1.095}
{"bond": "C9-H29", "length_angstrom": 1.083}
{"bond": "C10-H30", "length_angstrom": 1.081}
{"bond": "C10-H31", "length_angstrom": 1.079}
{"bond": "C11-H32", "length_angstrom": 1.079}
{"bond": "C11-H33", "length_angstrom": 1.080}

{"angle": "C1-C2-C3", "value_degrees": 110.2}
{"angle": "C1-C2-C4", "value_degrees": 111.9}
{"angle": "C3-C2-C4", "value_degrees": 110.2}
{"angle": "C2-C4-C5", "value_degrees": 114.8}
{"angle": "C4-C5-C6", "value_degrees": 112.8}
{"angle": "C5-C6-C7", "value_degrees": 112.9}
{"angle": "C6-C7-C8", "value_degrees": 113.2}
{"angle": "C7-C8-C9", "value_degrees": 112.6}
{"angle": "C8-C9-C10", "value_degrees": 119.2}
{"angle": "C8-C9-C11", "value_degrees": 120.0}
{"angle": "C10-C9-C11", "value_degrees": 60.2}
{"angle": "C9-C10-C11", "value_degrees": 59.8}
{"angle": "C10-C11-C9", "value_degrees": 59.9}

**CC(C)CCCCCCN**

{"bond": "C1-C2", "length_angstrom": 1.524}
{"bond": "C2-C3", "length_angstrom": 1.524}
{"bond": "C2-C4", "length_angstrom": 1.527}
{"bond": "C4-C5", "length_angstrom": 1.523}
{"bond": "C5-C6", "length_angstrom": 1.522}
{"bond": "C6-C7", "length_angstrom": 1.521}
{"bond": "C7-C8", "length_angstrom": 1.522}
{"bond": "C8-C9", "length_angstrom": 1.520}
{"bond": "C9-N10", "length_angstrom": 1.464}
{"bond": "C1-H11", "length_angstrom": 1.090}
{"bond": "C1-H12", "length_angstrom": 1.090}
{"bond": "C1-H13", "length_angstrom": 1.092}
{"bond": "C2-H14", "length_angstrom": 1.095}
{"bond": "C3-H15", "length_angstrom": 1.089}
{"bond": "C3-H16", "length_angstrom": 1.092}
{"bond": "C3-H17", "length_angstrom": 1.090}
{"bond": "C4-H18", "length_angstrom": 1.096}
{"bond": "C4-H19", "length_angstrom": 1.095}
{"bond": "C5-H20", "length_angstrom": 1.095}
{"bond": "C5-H21", "length_angstrom": 1.092}
{"bond": "C6-H22", "length_angstrom": 1.095}
{"bond": "C6-H23", "length_angstrom": 1.095}
{"bond": "C7-H24", "length_angstrom": 1.095}
{"bond": "C7-H25", "length_angstrom": 1.091}
{"bond": "C8-H26", "length_angstrom": 1.093}
{"bond": "C8-H27", "length_angstrom": 1.095}
{"bond": "C9-H28", "length_angstrom": 1.096}
{"bond": "C9-H29", "length_angstrom": 1.092}
{"bond": "N10-H30", "length_angstrom": 1.012}
{"bond": "N10-H31", "length_angstrom": 1.011}

{"angle": "C1-C2-C3", "value_degrees": 110.2}
{"angle": "C1-C2-C4", "value_degrees": 110.2}
{"angle": "C3-C2-C4", "value_degrees": 112.0}
{"angle": "C2-C4-C5", "value_degrees": 114.9}
{"angle": "C4-C5-C6", "value_degrees": 112.6}
{"angle": "C5-C6-C7", "value_degrees": 113.2}
{"angle": "C6-C7-C8", "value_degrees": 112.6}
{"angle": "C7-C8-C9", "value_degrees": 113.7}
{"angle": "C8-C9-N10", "value_degrees": 110.6}

**CC(C)CCCCCCl**

{"bond": "C1-C2", "length_angstrom": 1.524}
{"bond": "C2-C3", "length_angstrom": 1.523}
{"bond": "C2-C4", "length_angstrom": 1.527}
{"bond": "C4-C5", "length_angstrom": 1.522}
{"bond": "C5-C6", "length_angstrom": 1.522}
{"bond": "C6-C7", "length_angstrom": 1.521}
{"bond": "C7-C8", "length_angstrom": 1.513}
{"bond": "C8-Cl9", "length_angstrom": 1.792}
{"bond": "C1-H10", "length_angstrom": 1.089}
{"bond": "C1-H11", "length_angstrom": 1.090}
{"bond": "C1-H12", "length_angstrom": 1.092}
{"bond": "C2-H13", "length_angstrom": 1.095}
{"bond": "C3-H14", "length_angstrom": 1.092}
{"bond": "C3-H15", "length_angstrom": 1.090}
{"bond": "C3-H16", "length_angstrom": 1.090}
{"bond": "C4-H17", "length_angstrom": 1.094}
{"bond": "C4-H18", "length_angstrom": 1.096}
{"bond": "C5-H19", "length_angstrom": 1.093}
{"bond": "C5-H20", "length_angstrom": 1.095}
{"bond": "C6-H21", "length_angstrom": 1.095}
{"bond": "C6-H22", "length_angstrom": 1.092}
{"bond": "C7-H23", "length_angstrom": 1.094}
{"bond": "C7-H24", "length_angstrom": 1.092}
{"bond": "C8-H25", "length_angstrom": 1.087}
{"bond": "C8-H26", "length_angstrom": 1.086}

{"angle": "C1-C2-C3", "value_degrees": 110.3}
{"angle": "C1-C2-C4", "value_degrees": 111.9}
{"angle": "C3-C2-C4", "value_degrees": 110.1}
{"angle": "C2-C4-C5", "value_degrees": 114.8}
{"angle": "C4-C5-C6", "value_degrees": 112.5}
{"angle": "C5-C6-C7", "value_degrees": 112.5}
{"angle": "C6-C7-C8", "value_degrees": 113.8}
{"angle": "C7-C8-Cl9", "value_degrees": 111.8}

**CC(C)CCCCCS**

{"bond": "C1-C2", "length_angstrom": 1.524}
{"bond": "C2-C3", "length_angstrom": 1.524}
{"bond": "C2-C4", "length_angstrom": 1.527}
{"bond": "C4-C5", "length_angstrom": 1.523}
{"bond": "C5-C6", "length_angstrom": 1.522}
{"bond": "C6-C7", "length_angstrom": 1.521}
{"bond": "C7-C8", "length_angstrom": 1.522}
{"bond": "C8-S9", "length_angstrom": 1.816}
{"bond": "C1-H10", "length_angstrom": 1.090}
{"bond": "C1-H11", "length_angstrom": 1.090}
{"bond": "C1-H12", "length_angstrom": 1.092}
{"bond": "C2-H13", "length_angstrom": 1.095}
{"bond": "C3-H14", "length_angstrom": 1.090}
{"bond": "C3-H15", "length_angstrom": 1.089}
{"bond": "C3-H16", "length_angstrom": 1.092}
{"bond": "C4-H17", "length_angstrom": 1.094}
{"bond": "C4-H18", "length_angstrom": 1.096}
{"bond": "C5-H19", "length_angstrom": 1.095}
{"bond": "C5-H20", "length_angstrom": 1.093}
{"bond": "C6-H21", "length_angstrom": 1.095}
{"bond": "C6-H22", "length_angstrom": 1.092}
{"bond": "C7-H23", "length_angstrom": 1.094}
{"bond": "C7-H24", "length_angstrom": 1.093}
{"bond": "C8-H25", "length_angstrom": 1.088}
{"bond": "C8-H26", "length_angstrom": 1.091}
{"bond": "S9-H27", "length_angstrom": 1.338}

{"angle": "C1-C2-C3", "value_degrees": 110.2}
{"angle": "C1-C2-C4", "value_degrees": 110.2}
{"angle": "C3-C2-C4", "value_degrees": 112.0}
{"angle": "C2-C4-C5", "value_degrees": 114.8}
{"angle": "C4-C5-C6", "value_degrees": 112.5}
{"angle": "C5-C6-C7", "value_degrees": 112.6}
{"angle": "C6-C7-C8", "value_degrees": 114.0}
{"angle": "C7-C8-S9", "value_degrees": 114.7}

**CCCCCCCC(=O)O**

{"bond": "C1-C2", "length_angstrom": 1.523}
{"bond": "C2-C3", "length_angstrom": 1.525}
{"bond": "C3-C4", "length_angstrom": 1.523}
{"bond": "C4-C5", "length_angstrom": 1.522}
{"bond": "C5-C6", "length_angstrom": 1.522}
{"bond": "C6-C7", "length_angstrom": 1.519}
{"bond": "C7-C8", "length_angstrom": 1.504}
{"bond": "C8=O9", "length_angstrom": 1.203}
{"bond": "C8-O10", "length_angstrom": 1.351}
{"bond": "C1-H11", "length_angstrom": 1.089}
{"bond": "C1-H12", "length_angstrom": 1.089}
{"bond": "C1-H13", "length_angstrom": 1.091}
{"bond": "C2-H14", "length_angstrom": 1.092}
{"bond": "C2-H15", "length_angstrom": 1.093}
{"bond": "C3-H16", "length_angstrom": 1.094}
{"bond": "C3-H17", "length_angstrom": 1.093}
{"bond": "C4-H18", "length_angstrom": 1.092}
{"bond": "C4-H19", "length_angstrom": 1.095}
{"bond": "C5-H20", "length_angstrom": 1.095}
{"bond": "C5-H21", "length_angstrom": 1.093}
{"bond": "C6-H22", "length_angstrom": 1.092}
{"bond": "C6-H23", "length_angstrom": 1.091}
{"bond": "C7-H24", "length_angstrom": 1.091}
{"bond": "C7-H25", "length_angstrom": 1.092}
{"bond": "O10-H26", "length_angstrom": 0.965}

{"angle": "C1-C2-C3", "value_degrees": 113.5}
{"angle": "C2-C3-C4", "value_degrees": 114.0}
{"angle": "C3-C4-C5", "value_degrees": 112.7}
{"angle": "C4-C5-C6", "value_degrees": 112.6}
{"angle": "C5-C6-C7", "value_degrees": 113.0}
{"angle": "C6-C7-C8", "value_degrees": 113.0}
{"angle": "C7-C8-O9", "value_degrees": 126.2}
{"angle": "C7-C8-O10", "value_degrees": 111.5}
{"angle": "O9-C8-O10", "value_degrees": 122.3}